**Acidities (calculated, gas phase, 298.15 K, machine-learned potential, ±2 kJ/mol)**

**COC(=O)c1cccc(S(C)(=O)=O)n1**

| ion formed | atom | deprotonation enthalpy (kJ/mol) |
| --- | --- | --- |
| [CH2-]S(=O)(=O)c1cccc(C(=O)OC)n1 | C | 1508.0 |

**O=C=C(C=O)CO**

| ion formed | atom | deprotonation enthalpy (kJ/mol) |
| --- | --- | --- |
| O=C=C(C=O)C[O-] | O | 1500.7 |

**C=Cc1cc(CN)ccn1**

| ion formed | atom | deprotonation enthalpy (kJ/mol) |
| --- | --- | --- |
| C=Cc1cc(C[NH-])ccn1 | N | 1606.7 |

**NC(OC(F)(F)F)c1nccn1C=CC1CN1**

| ion formed | atom | deprotonation enthalpy (kJ/mol) |
| --- | --- | --- |
| NC(OC(F)(F)F)c1nccn1C=CC1C[N-]1 | N | 1554.0 |

**CC(C)(C)c1cccc(C(=O)C[N+](=O)[O-])c1**

| ion formed | atom | deprotonation enthalpy (kJ/mol) |
| --- | --- | --- |
| CC(C)(C)c1cccc(C(=O)[CH-][N+](=O)[O-])c1 | C | 1389.8 |

**O=C(O)COC(=O)NCBr**

| ion formed | atom | deprotonation enthalpy (kJ/mol) |
| --- | --- | --- |
| O=C([O-])COC(=O)NCBr | O | 1362.4 |
| O=C(O)COC(=O)[N-]CBr | N | 1386.6 |
| O=C(O)[CH-]OC(=O)NCBr | C | 1504.0 |

**C#Cc1ccc(C2CC2)s1**

| ion formed | atom | deprotonation enthalpy (kJ/mol) |
| --- | --- | --- |
| [C-]#Cc1ccc(C2CC2)s1 | C | 1542.8 |

**COc1ccccc1C(=O)O**

| ion formed | atom | deprotonation enthalpy (kJ/mol) |
| --- | --- | --- |
| COc1ccccc1C(=O)[O-] | O | 1426.9 |